Conformers of CCO[C@H]1COC[C@H]2CO[C@H](Cl)C[C@]21[C@H](O)c1nnc[nH]1, calculated (gas phase, atoms numbered as in the SMILES, hydrogens last, from a machine-learned potential, ±0.4 kJ/mol)

conformer: shape, ΔE (kJ/mol)
- 1: C1-C2-O3-C4 172°; C2-O3-C4-C5 72°; C13-C14-C15-O16 -178°; C14-C15-O16-H39 -171°; C14-C15-C17-N18 -174°; hydrogen bond N21-H···O3 1.88 Å, 0.00
- 2: C1-C2-O3-C4 179°; C2-O3-C4-C5 85°; C13-C14-C15-O16 -159°; C14-C15-O16-H39 -26°; C14-C15-C17-N18 -35°; hydrogen bond O16-H···O6 1.70 Å, 4.08
- 3: C1-C2-O3-C4 -71°; C2-O3-C4-C5 109°; C13-C14-C15-O16 -159°; C14-C15-O16-H39 -27°; C14-C15-C17-N18 -33°; hydrogen bond O16-H···O6 1.70 Å, 8.97
- 4: C1-C2-O3-C4 166°; C2-O3-C4-C5 63°; C13-C14-C15-O16 -76°; C14-C15-O16-H39 64°; C14-C15-C17-N18 -83°, 12.97